Electron affinities of radicals, computed (isolated molecules, 298.15 K, ±0.019 eV)

radical,anion,electron affinity (eV)
[O]S(=O)(=O)CCO,O=S(=O)([O-])CCO,4.885
O=S(=O)(O)[CH]CO,O=S(=O)(O)[CH-]CO,2.471
[O]S(=O)(=O)CCc1ccccc1,O=S(=O)([O-])CCc1ccccc1,4.608
O=S(=O)(O)[CH]Cc1ccccc1,O=S(=O)(O)[CH-]Cc1ccccc1,2.264
[O]S(=O)(=O)CCl,O=S(=O)([O-])CCl,4.906
O=S(=O)(O)[CH]Cl,O=S(=O)(O)[CH-]Cl,2.553